Enthalpies of isomers, calculated (gas phase, 298.15 K, ±0.9 kJ/mol):

C8H13N5O2:

isomer	ΔH relative to the lowest isomer listed (kJ/mol)
C[C@H](O)CC[C@](C)(NC#N)c1nnon1	4.8
C[C@H](O)CC[C@@](C)(NC#N)c1nnon1	0.0

C4H9NO2:

isomer	ΔH relative to the lowest isomer listed (kJ/mol)
N/C=C(/O)CCO	20.7
N/C=C(\O)CCO	0.0